Conformers, computed (gas phase, atoms numbered as in the SMILES, hydrogens last, from a machine-learned potential, ±0.004 eV)

CC(C)COc1cccc(C(C)C)c1

conformer: shape | energy above the lowest (eV)
1: C1-C2-C4-O5 174°; C2-C4-O5-C6 -178°; C4-O5-C6-C7 177°; C9-C10-C11-C12 -122° | 0.000
2: C1-C2-C4-O5 -176°; C2-C4-O5-C6 -179°; C4-O5-C6-C7 0°; C9-C10-C11-C12 -62° | 0.001
3: C1-C2-C4-O5 -61°; C2-C4-O5-C6 178°; C4-O5-C6-C7 2°; C9-C10-C11-C12 117° | 0.003
4: C1-C2-C4-O5 -175°; C2-C4-O5-C6 -179°; C4-O5-C6-C7 179°; C9-C10-C11-C12 -62° | 0.008
5: C1-C2-C4-O5 -63°; C2-C4-O5-C6 -180°; C4-O5-C6-C7 180°; C9-C10-C11-C12 -62° | 0.022

CC(C)COc1cccc(C(F)(F)F)c1

1: C1-C2-C4-O5 -61°; C2-C4-O5-C6 179°; C4-O5-C6-C7 -179°; C9-C10-C11-F12 28° | 0.000
2: C1-C2-C4-O5 -176°; C2-C4-O5-C6 -180°; C4-O5-C6-C7 -1°; C9-C10-C11-F12 59° | 0.011
3: C1-C2-C4-O5 62°; C2-C4-O5-C6 -179°; C4-O5-C6-C7 0°; C9-C10-C11-F12 -28° | 0.013
4: C1-C2-C4-O5 -62°; C2-C4-O5-C6 -180°; C4-O5-C6-C7 180°; C9-C10-C11-F12 -92° | 0.014
5: C1-C2-C4-O5 178°; C2-C4-O5-C6 -79°; C4-O5-C6-C7 179°; C9-C10-C11-F12 -145° | 0.036

CC(C)COc1cccc(N)c1

1: C1-C2-C4-O5 -176°; C2-C4-O5-C6 -178°; C4-O5-C6-C7 -2°; C9-C10-N11-H25 -27° | 0.000
2: C1-C2-C4-O5 176°; C2-C4-O5-C6 178°; C4-O5-C6-C7 -178°; C9-C10-N11-H25 -154° | 0.010
3: C1-C2-C4-O5 -62°; C2-C4-O5-C6 179°; C4-O5-C6-C7 1°; C9-C10-N11-H25 28° | 0.013
4: C1-C2-C4-O5 -62°; C2-C4-O5-C6 179°; C4-O5-C6-C7 -178°; C9-C10-N11-H25 -26° | 0.023

CC(C)COc1cccc(S(C)(=O)=O)c1

1: C1-C2-C4-O5 62°; C2-C4-O5-C6 -180°; C4-O5-C6-C7 -179°; C9-C10-S11-C12 -87° | 0.000
2: C1-C2-C4-O5 175°; C2-C4-O5-C6 179°; C4-O5-C6-C7 -179°; C9-C10-S11-C12 -87° | 0.000
3: C1-C2-C4-O5 63°; C2-C4-O5-C6 -179°; C4-O5-C6-C7 180°; C9-C10-S11-C12 87° | 0.014
4: C1-C2-C4-O5 63°; C2-C4-O5-C6 -180°; C4-O5-C6-C7 -179°; C9-C10-S11-C12 -89° | 0.014
5: C1-C2-C4-O5 -175°; C2-C4-O5-C6 -179°; C4-O5-C6-C7 -3°; C9-C10-S11-C12 -89° | 0.028

CC(C)COc1ccccc1

1: C1-C2-C4-O5 -61°; C2-C4-O5-C6 180°; C4-O5-C6-C7 0° | 0.000
2: C1-C2-C4-O5 -62°; C2-C4-O5-C6 180°; C4-O5-C6-C7 -179° | 0.013
3: C1-C2-C4-O5 178°; C2-C4-O5-C6 -80°; C4-O5-C6-C7 -180° | 0.041
4: C1-C2-C4-O5 172°; C2-C4-O5-C6 109°; C4-O5-C6-C7 -16° | 0.110

CC(C)c1cccc(OCC(C)(C)C)c1

1: C1-C2-C4-C5 -117°; C7-C8-O9-C10 -177°; C8-O9-C10-C11 178°; O9-C10-C11-C12 62° | 0.000
2: C1-C2-C4-C5 62°; C7-C8-O9-C10 1°; C8-O9-C10-C11 180°; O9-C10-C11-C12 -180° | 0.002
3: C1-C2-C4-C5 -118°; C7-C8-O9-C10 0°; C8-O9-C10-C11 -180°; O9-C10-C11-C12 -61° | 0.003
4: C1-C2-C4-C5 57°; C7-C8-O9-C10 -180°; C8-O9-C10-C11 180°; O9-C10-C11-C12 180° | 0.010